## Electron affinities of radicals (computed, isolated molecules, 298.15 K, from a machine-learned potential, ±0.5 kcal/mol)

radical: anion | electron affinity (kcal/mol)
- N#CC=C=Cc1ccc([NH])cc1: N#CC=C=Cc1ccc([NH-])cc1 | 52.1
- N#C[CH]C=C=CC1CCC1: N#C[CH-]C=C=CC1CCC1 | 40.8